Tautomeric equilibria (calculated, isolated molecules, 298.15 K, ±1.5 kJ/mol):

| tautomer A | tautomer B | ΔH (A to B) (kJ/mol) | ΔG (A to B) (kJ/mol) | B at equilibrium (%) |
| --- | --- | --- | --- | --- |
| O=Cc1cnc[nH]1 | O=CC1C=NC=N1 | 103 | 100 | <1 |
| O=Cc1cnc[nH]1 | OC=C1C=NC=N1 | 68 | 68 | <1 |
| O=Cc1cnc[nH]1 | O=Cc1c[nH]cn1 | 7 | 7 | 6 |
| O=[N+]([O-])c1cnc[nH]1 | O=[N+]([O-])c1c[nH]cn1 | 0 | -1 | 57 |
| O=[N+]([O-])c1cnc[nH]1 | O=[N+]([O-])C1C=NC=N1 | 90 | 88 | <1 |
| O=[N+]([O-])c1cnc[nH]1 | [O-][N+](O)=C1C=NC=N1 | 74 | 74 | <1 |